## Acidities, calculated (isolated molecules, 298.15 K, machine-learned potential, ±0.02 eV)

### CC(C)(C)CC(C=O)CCO

ion formed: atom; deprotonation enthalpy (eV)
- CC(C)(C)C[C-](C=O)CCO: C; 15.077
- CC(C)(C)CC(C=O)CC[O-]: O; 15.741

### CC(C)(C)CC(Cl)C=O

- CC(C)(C)C[C-](Cl)C=O: C; 15.184

### CC(C)C(C)C=O

- C[C-](C=O)C(C)C: C; 15.781

### CC(C)C(C=O)CB(O)O

- CC(C)C(C=O)CB([O-])O: O; 15.337

### CC(C)C(C=O)Cc1ccc(N)cc1

- CC(C)[C-](C=O)Cc1ccc(N)cc1: C; 15.530
- CC(C)C(C=O)Cc1ccc([NH-])cc1: N; 15.733

### CC(C)C(C=O)Cc1ccco1

- CC(C)[C-](C=O)Cc1ccco1: C; 15.583

### CC(C)CC(C=O)P(C)C

- CC(C)C[C-](C=O)P(C)C: C; 15.118

### CC(C=O)B(O)O

- C[C-](C=O)B(O)O: C; 14.874
- CC(C=O)B([O-])O: O; 15.154

### CC(C=O)C(=O)O

- C[C-](C=O)C(=O)O: C; 14.237
- CC(C=O)C(=O)[O-]: O; 14.489

### CC(C=O)C(C)(C)C

- C[C-](C=O)C(C)(C)C: C; 15.732

### CC(C=O)C1CCC1

- C[C-](C=O)C1CCC1: C; 15.697